Tautomeric equilibria (calculated, gas phase, 298.15 K, from a machine-learned potential, ±2 kJ/mol):

tautomer A: tautomer B; ΔH (A to B) (kJ/mol); ΔG (A to B) (kJ/mol); B at equilibrium (%)
C=C(O)C=C=CN(C)C: CC(=O)C=C=CN(C)C; -42; -46; >99
C=C(O)C=C=Cc1ccco1: CC(=O)C=C=Cc1ccco1; -49; -51; >99
CC(=O)C=CC=Cc1ccco1: CC(=O)CC=C=Cc1ccco1; 81; 79; <1
C=C(O)C=CC=Cc1ccco1: CC(=O)CC=C=Cc1ccco1; 39; 36; <1
C=C(O)CC=C=Cc1ccco1: CC(=O)CC=C=Cc1ccco1; -51; -53; >99
CC(O)=CC=C=Cc1ccco1: CC(=O)CC=C=Cc1ccco1; -21; -24; >99